Bond dissociation enthalpies, calculated (isolated molecules, 298.15 K, some bonds left out, from a machine-learned potential, ±1.9 kJ/mol)

**O=[N+]([O-])C1=NCCO1**

| bond | radicals formed | bond dissociation enthalpy (kJ/mol) |
| --- | --- | --- |
| C-H | O=[N+]([O-])C1=N[CH]CO1 + hydrogen atom ([H]) | 351 |
| C-H | O=[N+]([O-])C1=NC[CH]O1 + hydrogen atom ([H]) | 404 |
| C-N | O=[N+][O-] + [C]1=NCCO1 | 270 |

**OB(O)C1=NCCO1**

| bond | radicals formed | bond dissociation enthalpy (kJ/mol) |
| --- | --- | --- |
| B-O | hydroxyl radical ([OH]) + O[B]C1=NCCO1 | 637 |
| C-B | O[B]O + [C]1=NCCO1 | 506 |
| O-H | [O]B(O)C1=NCCO1 + hydrogen atom ([H]) | 491 |
| C-H | OB(O)C1=N[CH]CO1 + hydrogen atom ([H]) | 352 |
| C-H | OB(O)C1=NC[CH]O1 + hydrogen atom ([H]) | 398 |

**OCC1=NCCO1**

| bond | radicals formed | bond dissociation enthalpy (kJ/mol) |
| --- | --- | --- |
| C-O | hydroxyl radical ([OH]) + [CH2]C1=NCCO1 | 363 |
| C-C | [CH2]O + [C]1=NCCO1 | 442 |
| O-H | [O]CC1=NCCO1 + hydrogen atom ([H]) | 456 |
| C-H | O[CH]C1=NCCO1 + hydrogen atom ([H]) | 353 |
| C-H | OCC1=N[CH]CO1 + hydrogen atom ([H]) | 371 |
| C-H | OCC1=NC[CH]O1 + hydrogen atom ([H]) | 401 |

**[SiH3]C1=NCCO1**

| bond | radicals formed | bond dissociation enthalpy (kJ/mol) |
| --- | --- | --- |
| C-Si | [SiH3] + [C]1=NCCO1 | 416 |
| Si-H | [SiH2]C1=NCCO1 + hydrogen atom ([H]) | 382 |
| C-H | [SiH3]C1=N[CH]CO1 + hydrogen atom ([H]) | 357 |
| C-H | [SiH3]C1=NC[CH]O1 + hydrogen atom ([H]) | 398 |

**C=CC1CCCC(F)O1**

| bond | radicals formed | bond dissociation enthalpy (kJ/mol) |
| --- | --- | --- |
| C-C | vinyl radical ([CH]=C) + FC1CCC[CH]O1 | 416 |
| C-F | C=CC1CCC[CH]O1 + fluorine atom ([F]) | 495 |
| C-H | [CH]=CC1CCCC(F)O1 + hydrogen atom ([H]) | 466 |
| C-H | C=[C]C1CCCC(F)O1 + hydrogen atom ([H]) | 459 |
| C-H | C=C[C]1CCCC(F)O1 + hydrogen atom ([H]) | 345 |
| C-H | C=CC1[CH]CCC(F)O1 + hydrogen atom ([H]) | 422 |
| C-H | C=CC1C[CH]CC(F)O1 + hydrogen atom ([H]) | 417 |
| C-H | C=CC1CCC[C](F)O1 + hydrogen atom ([H]) | 413 |

**C=CC1CCCCO1**

| bond | radicals formed | bond dissociation enthalpy (kJ/mol) |
| --- | --- | --- |
| C-C | vinyl radical ([CH]=C) + [CH]1CCCCO1 | 410 |
| C-H | [CH]=CC1CCCCO1 + hydrogen atom ([H]) | 466 |
| C-H | C=[C]C1CCCCO1 + hydrogen atom ([H]) | 458 |
| C-H | C=C[C]1CCCCO1 + hydrogen atom ([H]) | 342 |
| C-H | C=CC1[CH]CCCO1 + hydrogen atom ([H]) | 422 |
| C-H | C=CC1C[CH]CCO1 + hydrogen atom ([H]) | 415 |
| C-H | C=CC1CC[CH]CO1 + hydrogen atom ([H]) | 420 |
| C-H | C=CC1CCC[CH]O1 + hydrogen atom ([H]) | 403 |